Geometry (calculated, isolated molecules, Å, at the energy minimum)

**C#C[C@@H]1C[C@H](CC)C(=O)O1, C8H10O2**

Rotational constants (GHz): 2.182, 0.905, 0.685

20
C#C[C@@H]1C[C@H](CC)C(=O)O1 C8H10O2
O -0.302 -1.112 -2.629
H 1.842 -1.109 -0.371
C -0.228 0.587 0.454
O -0.995 0.832 -1.763
H -0.558 0.600 1.489
C -0.864 2.823 -0.485
C 1.156 -2.065 1.438
H -2.202 1.251 -0.155
H 0.284 -2.606 1.806
C -0.499 -0.432 -1.666
C -0.608 3.999 -0.472
C 0.965 -1.656 -0.015
H 0.779 1.004 0.400
C -1.160 1.398 -0.448
H 1.302 -1.195 2.079
H 2.024 -2.711 1.553
H -1.154 -1.330 0.120
C -0.262 -0.783 -0.208
H 0.867 -2.534 -0.652
H -0.386 5.038 -0.475

**CO[C@@H]1C[C@@]1(CCC[C@H]1CCC[C@@]1(C)N)B(O)OC(C)(C)C, C17H34BNO3**

Rotational constants (GHz): 0.418, 0.132, 0.110

56
CO[C@@H]1C[C@@]1(CCC[C@H]1CCC[C@@]1(C)N)B(O)OC(C)(C)C C17H34BNO3
H -0.567 3.408 1.259
C -4.147 -2.815 -0.805
O 1.141 0.488 -1.723
H 0.394 -1.107 0.315
H 2.428 3.432 -3.208
C -2.927 -2.966 -1.724
C -0.572 0.774 0.792
H -2.821 -0.721 0.121
O 2.617 2.150 -0.898
C 3.571 2.086 -1.977
C -1.374 -1.565 1.454
H -2.680 -4.017 -1.853
N -3.043 -3.951 1.018
B 1.488 1.407 -0.763
H -3.804 -4.619 1.049
H 1.960 0.330 3.151
C 2.900 2.453 -3.292
C 0.396 3.163 0.833
C 0.608 1.678 0.499
H -4.115 -1.933 2.569
C 4.193 0.699 -2.036
H -5.423 -2.727 1.692
H -4.833 -3.661 -0.862
H 1.328 1.051 4.648
H 5.079 2.876 -0.659
H 0.835 3.907 0.187
H 2.358 2.521 1.601
H -1.143 1.182 1.629
H 0.329 0.029 -1.505
H -0.965 -2.933 -0.771
H 4.979 0.679 -2.790
C 1.766 1.267 3.678
H 2.146 1.719 -3.563
H -1.360 -1.434 -1.603
H -0.992 -2.558 1.705
C -1.776 -2.238 -0.992
H -4.931 -1.088 1.248
H 0.486 -0.645 1.992
H 5.404 3.147 -2.379
C -2.377 -1.702 0.317
C 1.289 2.354 1.683
H -1.877 -1.175 2.344
H -1.247 0.787 -0.071
C -3.563 -2.643 0.597
H -3.116 -2.549 -2.712
H 4.172 4.108 -1.546
H 4.636 0.450 -1.071
H 3.646 2.498 -4.084
C -0.183 -0.663 1.130
H -2.675 -3.896 1.959
H 2.717 1.788 3.821
C 4.624 3.120 -1.618
H 3.448 -0.051 -2.287
O 0.849 2.080 2.977
H -4.712 -1.916 -1.060
C -4.566 -2.060 1.583

**CS(=O)(=O)c1ccc(-c2cccs2)cc1, C11H10O2S2**

Rotational constants (GHz): 1.741, 0.203, 0.191

25
CS(=O)(=O)c1ccc(-c2cccs2)cc1 C11H10O2S2
H -1.870 -2.721 -4.827
O 0.887 2.407 3.421
S 1.807 1.599 2.675
H -3.055 0.278 -1.927
H 2.735 0.546 0.186
H -2.201 0.227 0.274
C -2.826 -1.203 -3.553
C -1.155 -0.744 -1.999
C -0.447 0.852 1.328
C -0.423 -0.175 -0.865
S -0.441 -1.935 -3.020
C 1.658 0.452 0.201
H 1.271 -0.319 3.938
H -0.981 1.237 2.184
H -3.789 -1.113 -4.030
C -1.843 -2.043 -3.991
H 2.706 0.562 4.540
C -2.433 -0.460 -2.411
C 2.194 0.182 3.658
C -1.123 0.301 0.249
C 0.974 -0.091 -0.875
C 0.942 0.918 1.299
H 2.846 -0.475 3.090
H 1.524 -0.429 -1.743
O 3.043 2.145 2.199

**CCC(=O)NCCC(=O)O, C6H11NO3**

Rotational constants (GHz): 2.236, 0.683, 0.636

21
CCC(=O)NCCC(=O)O C6H11NO3
H 0.372 -2.550 -3.166
H 1.111 2.167 0.520
H 0.336 -0.068 -3.182
H 0.594 1.435 2.824
H -1.920 -0.845 3.582
H 1.799 -1.916 -2.333
H -0.992 -0.660 -2.199
C 0.137 1.729 0.723
O -1.026 -0.516 3.420
H -1.236 0.779 -0.564
O -2.141 0.473 1.753
C 0.650 0.217 -1.120
H 0.937 0.050 1.811
C 0.228 0.864 1.969
C 0.716 -1.995 -2.296
O 1.839 0.231 -0.842
C -1.104 0.277 2.337
H -0.587 2.527 0.869
H 0.450 -2.561 -1.403
C 0.095 -0.606 -2.262
N -0.257 0.969 -0.443

**C/N=C(/C[Si](C)(C)C)c1ccc(C#N)cc1, C13H18N2Si**

Rotational constants (GHz): 0.718, 0.294, 0.245

34
C/N=C(/C[Si](C)(C)C)c1ccc(C#N)cc1 C13H18N2Si
C 2.555 1.375 0.659
H 3.299 0.264 -2.462
C -0.959 0.945 -0.697
H 0.577 1.710 1.403
C 1.172 1.396 0.556
H 0.433 -3.093 1.261
C 0.356 -2.330 0.485
H 0.835 0.274 -2.622
C 0.536 0.999 -0.622
C 2.699 0.577 -1.621
H -0.177 3.394 -0.404
N -1.747 1.922 -0.466
H 1.090 -1.554 0.705
C 4.752 0.939 -0.334
H -2.512 -3.809 0.837
H -2.784 -0.304 1.944
Si -1.382 -1.649 0.410
H -1.065 -0.836 -1.885
C -1.545 -0.399 -1.004
H -2.375 -3.511 -0.894
H 3.044 1.672 1.575
N 5.907 0.917 -0.252
C -1.232 3.245 -0.165
H 0.636 -2.794 -0.463
C -1.814 -0.798 2.014
H -3.609 -2.675 0.049
C 1.314 0.587 -1.704
H -1.074 -0.038 2.270
H -2.604 -0.263 -1.225
H -1.825 3.969 -0.719
C -2.581 -3.039 0.068
H -1.854 -1.512 2.838
C 3.321 0.965 -0.433
H -1.384 3.454 0.896

**O[C@@H](Br)Cn1ncnn1, C3H5BrN4O**

Rotational constants (GHz): 2.079, 0.799, 0.701

14
O[C@@H](Br)Cn1ncnn1 C3H5BrN4O
N -0.969 0.531 -0.780
N -0.989 -1.668 -0.508
O 1.151 1.811 0.588
C 1.359 0.525 1.005
H 1.720 -0.271 -0.938
C 1.110 -0.522 -0.070
N -0.280 -0.559 -0.469
H 1.354 -1.518 0.286
C -2.169 0.020 -1.019
H -3.017 0.614 -1.303
Br 0.253 0.066 2.583
H 0.302 1.844 0.122
N -2.201 -1.316 -0.866
H 2.378 0.444 1.368